**Enthalpies of isomers (calculated, gas phase, 298.15 K)**

C14H27NO2SSi (±0.04 eV)

isomer: enthalpy above the lowest of these (eV)
COC(=O)[C@@H]1C[C@@H]2C[C@@H]([Si](C)(C)C)N[C@@H](SC)[C@@H]2C1: 0.000
C=C[C@@]1([Si](C)(C)C)CC[C@H](O)[C@H]1NC(=O)CSCC: 0.265

C13H15NO3 (±0.012 eV)

O=[N+]([O-])c1ccc(/C=C(\O)CC2CCC2)cc1: 0.000
O=[N+]([O-])c1ccc(/C=C(/O)CC2CCC2)cc1: 0.079

C12H13N7O2 (±0.04 eV)

C[C@@](C#N)(CN)n1nnnc1CC(=O)Oc1cccnc1: 0.000
O/N=C/[C@@H]1Cc2ncnc(Cc3cc(NO)ncn3)c2N1: 1.112
NNc1cnc2c(/N=N/C3CCC3)nc([N+](=O)[O-])cc2c1: 4.104

C16H27NOS (±0.013 eV)

O=C(NC1CCCC1)[C@@H]1CCCC[C@H]2CCCS[C@H]21: 0.000
O=C(NC1CCCC1)[C@@H]1CCCC[C@@H]2CCCS[C@H]21: 0.057
O=C(NC1CCCC1)[C@@H]1CCCC[C@H]2CCCS[C@@H]21: 0.112
O=C(NC1CCCC1)[C@@H]1CCCC[C@@H]2CCCS[C@@H]21: 0.182